**Computed isomers of C7H12N2O2 (isolated molecules, 298.15 K, from a machine-learned potential, ±2 kJ/mol)**

| isomer | relative enthalpy (kJ/mol) |
| --- | --- |
| NC(=O)[C@@H]1CC[C@H](C(N)=O)C1 | 0.0 |
| CC(=O)N[C@@H]1CCN(C=O)C1 | 79.1 |
| NC[C@@H]1CCN(C=O)C(=O)C1 | 84.9 |
| CC(=O)CC[C@@](O)(C#N)CN | 157.9 |
| CN(C)CC(=O)/N=C/[C@@H]1CO1 | 362.1 |